Calculated positions (Å), relaxed molecules. Atoms in the order of the SMILES, hydrogens last

**C=CC[C@@H]1C=CCC[C@H]1C**

atom,x (Å),y (Å),z (Å)
C1,1.34,2.66,-1.32
C2,1.63,1.46,-0.82
C3,1.43,1.07,0.61
C4,0.52,-0.16,0.79
C5,1.18,-1.39,0.21
C6,0.54,-2.33,-0.47
C7,-0.94,-2.30,-0.72
C8,-1.63,-1.28,0.19
C9,-0.88,0.04,0.20
C10,-1.66,1.11,0.95
H11,0.94,3.44,-0.69
H12,1.51,2.89,-2.36
H13,2.03,0.69,-1.48
H14,2.40,0.82,1.06
H15,1.03,1.91,1.17
H16,0.41,-0.31,1.87
H17,2.25,-1.49,0.37
H18,1.10,-3.17,-0.87
H19,-1.36,-3.30,-0.55
H20,-1.14,-2.06,-1.77
H21,-1.67,-1.67,1.21
H22,-2.66,-1.13,-0.14
H23,-0.75,0.37,-0.84
H24,-1.77,0.84,2.00
H25,-2.66,1.22,0.53
H26,-1.18,2.08,0.89

Bonds of each atom but hydrogen, with their lengths:
C1: C2 1.33, H11 1.08, H12 1.08
C2: C1 1.33, C3 1.50, H13 1.09
C3: C2 1.50, C4 1.54, H14 1.10, H15 1.09
C4: C3 1.54, C5 1.51, C9 1.53, H16 1.10
C5: C4 1.51, C6 1.32, H17 1.09
C6: C5 1.32, C7 1.50, H18 1.09
C7: C6 1.50, C8 1.53, H19 1.10, H20 1.10
C8: C7 1.53, C9 1.52, H21 1.09, H22 1.09
C9: C4 1.53, C8 1.52, C10 1.52, H23 1.10
C10: C9 1.52, H24 1.09, H25 1.09, H26 1.08

Angles: C1–C2–C3 124°, C2–C3–C4 114°, C3–C4–C5 110°, C3–C4–C9 113°, C5–C4–C9 111°, C4–C5–C6 124°, C5–C6–C7 123°, C6–C7–C8 111°, C7–C8–C9 111°, C4–C9–C8 110°, C4–C9–C10 112°, C8–C9–C10 111°

**C=C[C@@H](Cc1ccccc1)N/C=C\[C@@H]1CO1**

atom,x (Å),y (Å),z (Å)
C1,2.82,1.99,1.49
C2,2.85,0.85,0.81
C3,1.67,0.18,0.17
C4,1.35,-1.13,0.91
C5,0.29,-1.94,0.22
C6,0.60,-2.67,-0.93
C7,-0.38,-3.39,-1.60
C8,-1.69,-3.37,-1.14
C9,-2.01,-2.65,0.00
C10,-1.02,-1.94,0.67
N11,0.49,1.02,0.17
C12,0.44,2.06,-0.74
C13,-0.67,2.72,-1.14
C14,-2.05,2.45,-0.69
C15,-2.41,2.35,0.73
O16,-2.33,1.17,-0.08
H17,3.72,2.39,1.94
H18,1.90,2.54,1.61
H19,3.79,0.32,0.69
H20,1.95,-0.09,-0.86
H21,2.28,-1.71,0.99
H22,1.04,-0.87,1.92
H23,1.63,-2.69,-1.29
H24,-0.12,-3.95,-2.49
H25,-2.45,-3.93,-1.67
H26,-3.03,-2.63,0.36
H27,-1.28,-1.37,1.56
H28,-0.39,0.53,0.24
H29,1.40,2.38,-1.12
H30,-0.54,3.52,-1.85
H31,-2.83,2.78,-1.37
H32,-3.41,2.62,1.05
H33,-1.62,2.44,1.47

Bonds of each atom but hydrogen, with their lengths:
C1: C2 1.33, H17 1.08, H18 1.08
C2: C1 1.33, C3 1.50, H19 1.09
C3: C2 1.50, C4 1.54, N11 1.45, H20 1.10
C4: C3 1.54, C5 1.50, H21 1.10, H22 1.09
C5: C4 1.50, C6 1.40, C10 1.39
C6: C5 1.40, C7 1.39, H23 1.09
C7: C6 1.39, C8 1.39, H24 1.08
C8: C7 1.39, C9 1.39, H25 1.08
C9: C8 1.39, C10 1.39, H26 1.08
C10: C5 1.39, C9 1.39, H27 1.09
N11: C3 1.45, C12 1.38, H28 1.01
C12: N11 1.38, C13 1.35, H29 1.08
C13: C12 1.35, C14 1.48, H30 1.08
C14: C13 1.48, C15 1.47, O16 1.45, H31 1.09
C15: C14 1.47, O16 1.43, H32 1.08, H33 1.09
O16: C14 1.45, C15 1.43

Angles: C1–C2–C3 126°, C2–C3–C4 110°, C2–C3–N11 112°, C4–C3–N11 109°, C3–C4–C5 113°, C4–C5–C6 120°, C4–C5–C10 121°, C6–C5–C10 119°, C5–C6–C7 121°, C6–C7–C8 120°, C7–C8–C9 120°, C8–C9–C10 120°, C5–C10–C9 121°, C3–N11–C12 118°, N11–C12–C13 126°, C12–C13–C14 126°, C13–C14–C15 122°, C13–C14–O16 118°, C15–C14–O16 59°, C14–C15–O16 60°, C14–O16–C15 61°

C3 [C@@H]: H20, C4, N11 clockwise seen from C2
C12=C13 Z: N11 and C14 on the same side

**CC(C)[C@@H](NCl)C(=O)O**

atom,x (Å),y (Å),z (Å)
C1,-0.91,1.24,1.41
C2,-0.40,0.72,0.07
C3,-1.54,0.12,-0.75
C4,0.75,-0.27,0.28
N5,0.25,-1.48,0.92
Cl6,1.59,-2.42,1.51
C7,1.42,-0.58,-1.05
O8,1.21,-1.56,-1.71
O9,2.25,0.41,-1.43
H10,-1.29,0.41,2.01
H11,-1.71,1.96,1.26
H12,-0.11,1.72,1.97
H13,0.02,1.56,-0.49
H14,-2.02,-0.69,-0.20
H15,-1.20,-0.27,-1.71
H16,-2.30,0.87,-0.95
H17,1.49,0.18,0.94
H18,-0.12,-2.08,0.18
H19,2.60,0.16,-2.29

Bonds of each atom but hydrogen, with their lengths:
C1: C2 1.53, H10 1.09, H11 1.09, H12 1.09
C2: C1 1.53, C3 1.53, C4 1.53, H13 1.09
C3: C2 1.53, H14 1.09, H15 1.09, H16 1.09
C4: C2 1.53, N5 1.46, C7 1.52, H17 1.09
N5: C4 1.46, Cl6 1.74, H18 1.02
Cl6: N5 1.74
C7: C4 1.52, O8 1.20, O9 1.35
O8: C7 1.20
O9: C7 1.35, H19 0.96

Angles: C1–C2–C3 111°, C1–C2–C4 111°, C3–C2–C4 112°, C2–C4–N5 110°, C2–C4–C7 110°, N5–C4–C7 111°, C4–N5–Cl6 109°, C4–C7–O8 125°, C4–C7–O9 112°, O8–C7–O9 124°

C4 [C@@H]: H17, N5, C7 clockwise seen from C2